# Calculated vibrations (isolated molecules, harmonic)

## Br[C@H]1CNCc2ccncc21, C8H9BrN2

Vibrational wavenumbers, cm⁻¹: 70, 88, 168, 194, 269, 334, 359, 417, 454, 480, 544, 611, 629, 715, 760, 771, 812, 840, 880, 933, 950, 978, 997, 1002, 1071, 1102, 1166, 1187, 1199, 1209, 1238, 1244, 1271, 1290, 1334, 1350, 1376, 1402, 1450, 1477, 1486, 1505, 1525, 1614, 1643, 3020, 3026, 3093, 3112, 3116, 3154, 3172, 3188, 3512
Zero-point energy: 423 kJ/mol
Entropy at 298.15 K (vibrations below 60 cm^-1 counted as 60): 400.4 J/(mol K)
Rotational constants (GHz): 1.314, 0.635, 0.478

## Br[C@H]1CNc2ccccc21, C8H8BrN

Vibrational wavenumbers, cm⁻¹: 82, 103, 211, 262, 315, 399, 441, 523, 540, 557, 603, 635, 747, 757, 764, 854, 866, 893, 940, 955, 990, 1039, 1042, 1076, 1120, 1168, 1188, 1199, 1215, 1249, 1284, 1316, 1343, 1354, 1445, 1500, 1512, 1525, 1642, 1663, 2993, 3132, 3156, 3182, 3187, 3198, 3211, 3605
Zero-point energy: 377 kJ/mol
Entropy at 298.15 K (vibrations below 60 cm^-1 counted as 60): 381.1 J/(mol K)
Rotational constants (GHz): 1.881, 0.658, 0.546

## Br[C@H]1CO[C@@H](CSc2nn[nH]n2)C1, C6H9BrN4OS

Vibrational wavenumbers, cm⁻¹: 24, 42, 48, 58, 129, 175, 204, 228, 262, 290, 331, 380, 454, 498, 587, 593, 625, 720, 723, 748, 785, 831, 874, 929, 964, 1010, 1016, 1051, 1055, 1081, 1107, 1140, 1157, 1169, 1193, 1221, 1242, 1248, 1277, 1285, 1297, 1313, 1346, 1353, 1390, 1402, 1416, 1448, 1484, 1498, 1527, 3014, 3035, 3079, 3083, 3113, 3128, 3142, 3149, 3658
Zero-point energy: 434 kJ/mol
Entropy at 298.15 K (vibrations below 60 cm^-1 counted as 60): 475.4 J/(mol K)
Rotational constants (GHz): 0.771, 0.306, 0.246